**Calculated bonds broken and formed (isolated molecules, 298.15 K, bond dissociation enthalpies in kJ/mol, from a machine-learned potential, ±2 kJ/mol)**

C=CCOC(=O)CSC + O → CSCC(=O)OCO + C=C; broken C-C in C=CCOC(=O)CSC 419.0, O-H in O 496.4; formed C-O in CSCC(=O)OCO 421.2, C-H in C=C 462.1; ΔH 915.4 - 883.3 = 32.1 kJ/mol

C=CCOC(=O)C[N+](=O)[O-] + O → O=[N+]([O-])CO + C=CCOC=O; broken C-C in C=CCOC(=O)C[N+](=O)[O-] 369.1, O-H in O 496.4; formed C-O in O=[N+]([O-])CO 403.9, C-H in C=CCOC=O 414.1; ΔH 865.5 - 818.0 = 47.5 kJ/mol

CC#CCOC(=O)C[SiH3] + F → O=C(C[SiH3])OCF + C#CC; broken C-C in CC#CCOC(=O)C[SiH3] 506.8, F-H in F 570.3; formed C-F in O=C(C[SiH3])OCF 477.2, C-H in C#CC 558.1; ΔH 1077.1 - 1035.3 = 41.8 kJ/mol